Bonds broken and formed (calculated, isolated molecules, 298.15 K, bond dissociation enthalpies in kcal/mol, machine-learned potential, ±0.5 kcal/mol)

CN(C)c1c[nH]c(CCO)c1S(N)(=O)=O + hydrogen bromide, Br -> OCBr + Cc1[nH]cc(N(C)C)c1S(N)(=O)=O: ΔH 6.7 kcal/mol
  broken: C-C in CN(C)c1c[nH]c(CCO)c1S(N)(=O)=O 76.5, Br-H in hydrogen bromide, Br 87.2
  formed: C-Br in OCBr 68.7, C-H in Cc1[nH]cc(N(C)C)c1S(N)(=O)=O 88.3

C#CC=C=CN + hydrogen chloride, Cl -> NCl + C#CC=C=C: ΔH 29.0 kcal/mol
  broken: N-C in C#CC=C=CN 72.7, Cl-H in hydrogen chloride, Cl 103.0
  formed: N-Cl in NCl 61.3, C-H in C#CC=C=C 85.4

CSc1csc(CN)n1 + water, O -> hydroxylamine, NO + CSc1csc(C)n1: ΔH 38.7 kcal/mol
  broken: N-C in CSc1csc(CN)n1 71.3, O-H in water, O 118.6
  formed: N-O in hydroxylamine, NO 63.6, C-H in CSc1csc(C)n1 87.6

CC(=O)Nc1cc(C(=O)O)on1 + chlorine, ClCl -> hydrogen chloride, Cl + O=C(CCl)Nc1cc(C(=O)O)on1: ΔH -25.9 kcal/mol
  broken: H-C in CC(=O)Nc1cc(C(=O)O)on1 98.1, Cl-Cl in chlorine, ClCl 57.8
  formed: H-Cl in hydrogen chloride, Cl 103.0, C-Cl in O=C(CCl)Nc1cc(C(=O)O)on1 78.8

C=C(C)C(=O)CC(=O)SC + hydrogen chloride, Cl -> chloromethane, CCl + C=CC(=O)CC(=O)SC: ΔH 11.4 kcal/mol
  broken: C-C in C=C(C)C(=O)CC(=O)SC 100.6, Cl-H in hydrogen chloride, Cl 103.0
  formed: C-Cl in chloromethane, CCl 83.6, C-H in C=CC(=O)CC(=O)SC 108.6

CCNC(=O)CBr + hydrogen fluoride, F -> O=C(CBr)NCCF + hydrogen, [H][H]: ΔH 20.8 kcal/mol
  broken: C-H in CCNC(=O)CBr 102.4, F-H in hydrogen fluoride, F 136.3
  formed: C-F in O=C(CBr)NCCF 113.8, H-H in hydrogen, [H][H] 104.1